Calculated electron affinities of radicals (gas phase, 298.15 K, ±2 kJ/mol)

radical: anion; electron affinity (kJ/mol)
CS[C](N)C(=O)NCC(C)C: CS[C-](N)C(=O)NCC(C)C; 118
CC(=O)C[C]1CCOC1=O: CC(=O)C[C-]1CCOC1=O; 197
[S]c1cc[nH]n1: [S-]c1cc[nH]n1; 207
COC(=O)c1cc(OCNC(C)=O)cnc1C=N[O]: COC(=O)c1cc(OCNC(C)=O)cnc1C=N[O-]; 209
[CH2]C(=O)CC1CCOC1=O: [CH2-]C(=O)CC1CCOC1=O; 213
CC(=O)[CH]C1CCOC1=O: CC(=O)[CH-]C1CCOC1=O; 215
[CH2]C(=O)NCOc1cnc(C=NO)c(C(=O)OC)c1: [CH2-]C(=O)NCOc1cnc(C=NO)c(C(=O)OC)c1; 246
[O]C(O)C=Cc1cccs1: [O-]C(O)C=Cc1cccs1; 265
SC1=N[N]C=C1: Sc1cc[n-]n1; 272
CSC(N)C(=O)[N]CC(C)C: CSC(N)C(=O)[N-]CC(C)C; 292
COC(=O)c1cc(OC[N]C(C)=O)cnc1C=NO: COC(=O)c1cc(OC[N-]C(C)=O)cnc1C=NO; 366